Computed conformers (gas phase, atoms numbered as in the SMILES, hydrogens last, ±0.4 kJ/mol)

**CC/C=C/C(=O)C[SiH3]**

conformer: shape, relative energy (kJ/mol)
1: C1-C2-C3-C4 118°; C3-C4-C5-O6 178°; C4-C5-C7-Si8 87°, 0.0
2: C1-C2-C3-C4 -1°; C3-C4-C5-O6 178°; C4-C5-C7-Si8 86°, 0.1
3: C1-C2-C3-C4 0°; C3-C4-C5-O6 0°; C4-C5-C7-Si8 85°, 0.4
4: C1-C2-C3-C4 0°; C3-C4-C5-O6 -180°; C4-C5-C7-Si8 180°, 1.6
5: C1-C2-C3-C4 0°; C3-C4-C5-O6 0°; C4-C5-C7-Si8 -180°, 4.0

**CC/C=C/C(=O)Cc1ccc(C(F)(F)F)cc1**

1: C1-C2-C3-C4 118°; C3-C4-C5-O6 176°; C4-C5-C7-C8 80°; C5-C7-C8-C9 -129°; C10-C11-C12-F13 152°, 0.0
2: C1-C2-C3-C4 -1°; C3-C4-C5-O6 176°; C4-C5-C7-C8 80°; C5-C7-C8-C9 -129°; C10-C11-C12-F13 84°, 0.3
3: C1-C2-C3-C4 -1°; C3-C4-C5-O6 176°; C4-C5-C7-C8 81°; C5-C7-C8-C9 52°; C10-C11-C12-F13 85°, 0.3
4: C1-C2-C3-C4 -120°; C3-C4-C5-O6 177°; C4-C5-C7-C8 80°; C5-C7-C8-C9 52°; C10-C11-C12-F13 54°, 0.5
5: C1-C2-C3-C4 -1°; C3-C4-C5-O6 -4°; C4-C5-C7-C8 67°; C5-C7-C8-C9 -119°; C10-C11-C12-F13 151°, 0.7

**CC/C=C\C(=O)Cc1ccc(C(F)(F)F)cc1**

1: C1-C2-C3-C4 -93°; C3-C4-C5-O6 16°; C4-C5-C7-C8 -71°; C5-C7-C8-C9 113°; C10-C11-C12-F13 87°, 0.0
2: C1-C2-C3-C4 -93°; C3-C4-C5-O6 18°; C4-C5-C7-C8 -75°; C5-C7-C8-C9 -62°; C10-C11-C12-F13 81°, 0.0
3: C1-C2-C3-C4 134°; C3-C4-C5-O6 18°; C4-C5-C7-C8 68°; C5-C7-C8-C9 68°; C10-C11-C12-F13 -164°, 1.6
4: C1-C2-C3-C4 161°; C3-C4-C5-O6 8°; C4-C5-C7-C8 69°; C5-C7-C8-C9 -115°; C10-C11-C12-F13 147°, 1.7

**CC/C=C\C(=O)Cc1ccc(N)cc1**

1: C1-C2-C3-C4 91°; C3-C4-C5-O6 -17°; C4-C5-C7-C8 67°; C5-C7-C8-C9 64°; C10-C11-N12-H26 156°, 0.0
2: C1-C2-C3-C4 88°; C3-C4-C5-O6 -12°; C4-C5-C7-C8 65°; C5-C7-C8-C9 -120°; C10-C11-N12-H26 -157°, 0.2
3: C1-C2-C3-C4 -91°; C3-C4-C5-O6 13°; C4-C5-C7-C8 65°; C5-C7-C8-C9 65°; C10-C11-N12-H26 27°, 0.6
4: C1-C2-C3-C4 142°; C3-C4-C5-O6 16°; C4-C5-C7-C8 -68°; C5-C7-C8-C9 119°; C10-C11-N12-H26 27°, 1.5
5: C1-C2-C3-C4 153°; C3-C4-C5-O6 9°; C4-C5-C7-C8 62°; C5-C7-C8-C9 63°; C10-C11-N12-H26 -157°, 2.1

**CC/C=C/C(=O)Cc1cccs1**

1: C1-C2-C3-C4 123°; C3-C4-C5-O6 -179°; C4-C5-C7-C8 76°; C5-C7-C8-C9 48°, 0.0
2: C1-C2-C3-C4 0°; C3-C4-C5-O6 -1°; C4-C5-C7-C8 55°; C5-C7-C8-C9 -113°, 0.1
3: C1-C2-C3-C4 2°; C3-C4-C5-O6 2°; C4-C5-C7-C8 63°; C5-C7-C8-C9 67°, 0.4
4: C1-C2-C3-C4 -119°; C3-C4-C5-O6 179°; C4-C5-C7-C8 77°; C5-C7-C8-C9 48°, 0.5
5: C1-C2-C3-C4 117°; C3-C4-C5-O6 0°; C4-C5-C7-C8 -54°; C5-C7-C8-C9 112°, 1.0

**CC/C=C\C(=O)Cc1cccs1**

1: C1-C2-C3-C4 93°; C3-C4-C5-O6 -16°; C4-C5-C7-C8 61°; C5-C7-C8-C9 -114°, 0.0
2: C1-C2-C3-C4 -93°; C3-C4-C5-O6 17°; C4-C5-C7-C8 56°; C5-C7-C8-C9 -115°, 0.0
3: C1-C2-C3-C4 90°; C3-C4-C5-O6 -15°; C4-C5-C7-C8 66°; C5-C7-C8-C9 64°, 0.2